# Computed geometry and vibrations (gas phase, Å, at the energy minimum)

## C[S@@](=O)[N@]1C[C@@H]1CF, C4H8FNOS

16
C[S@@](=O)[N@]1C[C@@H]1CF C4H8FNOS
C -2.342 -1.056 -0.381
S -1.206 -0.208 0.711
O -0.445 -1.281 1.382
N -0.314 0.458 -0.586
C 0.877 -0.281 -1.015
C 1.013 1.026 -0.324
C 1.607 1.074 1.048
F 1.039 2.125 1.757
H -3.007 -1.636 0.254
H -2.896 -0.325 -0.962
H -1.762 -1.715 -1.024
H 1.118 -1.161 -0.430
H 1.016 -0.350 -2.083
H 1.198 1.908 -0.924
H 2.677 1.268 0.976
H 1.427 0.155 1.601

Harmonic vibrations (cm^-1): 65, 72, 190, 194, 219, 269, 315, 358, 426, 492, 568, 589, 715, 806, 896, 959, 974, 981, 1023, 1058, 1082, 1121, 1142, 1161, 1197, 1287, 1292, 1334, 1378, 1456, 1460, 1464, 1505, 1518, 3051, 3070, 3118, 3141, 3158, 3165, 3170, 3226
Zero-point energy: 78.1 kcal/mol
Entropy at 298.15 K (vibrations below 60 cm^-1 counted as 60): 386.3 J/(mol K)
Rotational constants (GHz): 2.985, 1.285, 1.105

## C[S@@](=O)[N@]1C[C@H]1CF, C4H8FNOS

16
C[S@@](=O)[N@]1C[C@H]1CF C4H8FNOS
C -1.732 -1.550 1.279
S -0.971 -1.381 -0.330
O -1.965 -0.689 -1.172
N 0.213 -0.276 0.221
C -0.176 1.142 0.174
C 0.758 0.585 -0.831
C 2.222 0.856 -0.747
F 2.927 -0.177 -1.342
H -1.007 -1.960 1.977
H -2.578 -2.222 1.158
H -2.074 -0.567 1.596
H -1.176 1.360 -0.176
H 0.200 1.731 0.999
H 0.348 0.449 -1.826
H 2.535 0.924 0.294
H 2.475 1.776 -1.274

Harmonic vibrations (cm^-1): 62, 96, 141, 176, 210, 264, 332, 365, 414, 459, 533, 641, 712, 828, 908, 955, 968, 976, 1015, 1075, 1091, 1131, 1141, 1162, 1194, 1256, 1292, 1333, 1381, 1456, 1463, 1465, 1499, 1507, 3050, 3061, 3118, 3127, 3154, 3158, 3169, 3228
Zero-point energy: 78.0 kcal/mol
Entropy at 298.15 K (vibrations below 60 cm^-1 counted as 60): 389.0 J/(mol K)
Rotational constants (GHz): 3.571, 0.963, 0.936

## C[S@@](=O)[N@]1C[C@H]1CO, C4H9NO2S

17
C[S@@](=O)[N@]1C[C@H]1CO C4H9NO2S
C 0.507 1.162 2.404
S -0.913 0.621 1.462
O -1.511 1.845 0.899
N 0.022 -0.182 0.280
C 0.478 0.647 -0.855
C -0.631 -0.313 -1.029
C -0.434 -1.652 -1.689
O 0.862 -2.164 -1.472
H 1.127 1.780 1.757
H 1.052 0.294 2.764
H 0.125 1.751 3.235
H 1.465 0.392 -1.211
H 0.205 1.694 -0.819
H -1.619 0.127 -1.115
H -0.561 -1.554 -2.765
H -1.197 -2.345 -1.319
H 1.023 -2.103 -0.525

Harmonic vibrations (cm^-1): 73, 103, 149, 203, 223, 230, 296, 357, 406, 429, 530, 596, 651, 712, 796, 895, 942, 957, 979, 1003, 1049, 1102, 1134, 1141, 1144, 1172, 1227, 1265, 1333, 1372, 1420, 1446, 1456, 1465, 1491, 1516, 3017, 3050, 3101, 3133, 3144, 3158, 3167, 3241, 3793
Zero-point energy: 85.9 kcal/mol
Entropy at 298.15 K (vibrations below 60 cm^-1 counted as 60): 388.9 J/(mol K)
Rotational constants (GHz): 3.871, 1.030, 0.951